Computed bond dissociation enthalpies (gas phase, 298.15 K, from a machine-learned potential, ±0.5 kcal/mol)

CC1C=C1c1ccc(N)cc1:

bond: radicals formed, bond dissociation enthalpy (kcal/mol)
C-C: CC1[C]=C1 + Nc1cc[c]cc1, 118.0
C-H: CC1C=C1c1[c]cc(N)cc1 + [H], 113.3
C-H: CC1C=C1c1c[c]c(N)cc1 + [H], 113.1
C-H: CC1[C]=C1c1ccc(N)cc1 + [H], 107.8
C-N: CC1C=C1c1cc[c]cc1 + [NH2], 104.8
C-H: C[C]1C=C1c1ccc(N)cc1 + [H], 97.5
C-H: [CH2]C1C=C1c1ccc(N)cc1 + [H], 96.9
N-H: CC1C=C1c1ccc([NH])cc1 + [H], 89.2
C-C: [CH3] + Nc1ccc(C2=C[CH]2)cc1, 88.7

O=C(C=CCS)CC(F)(F)F:

C-F: O=C(C=CCS)C[C](F)F + [F], 126.9
C-H: O=C([C]=CCS)CC(F)(F)F + [H], 108.8
C-H: O=C(C=[C]CS)CC(F)(F)F + [H], 108.4
C-H: O=C([CH]C(F)(F)F)C=CCS + [H], 98.8
C-C: O=[C]CC(F)(F)F + [CH]=CCS, 97.1
C-C: [CH]=CC(=O)CC(F)(F)F + [CH2]S, 95.4
C-C: [CH2]C(=O)C=CCS + F[C](F)F, 92.0
S-H: O=C(C=CC[S])CC(F)(F)F + [H], 87.8
C-C: O=[C]C=CCS + [CH2]C(F)(F)F, 82.9
C-H: O=C(C=C[CH]S)CC(F)(F)F + [H], 77.8
C-S: [CH2]C=CC(=O)CC(F)(F)F + [SH], 56.7

CC(C)c1ccccc1C(N)=O:

C-H: CC(C)c1cc[c]cc1C(N)=O + [H], 113.0
C-H: CC(C)c1c[c]ccc1C(N)=O + [H], 112.5
C-H: CC(C)c1[c]cccc1C(N)=O + [H], 111.6
C-H: CC(C)c1ccc[c]c1C(N)=O + [H], 111.4
N-H: CC(C)c1ccccc1C([NH])=O + [H], 111.0
C-H: [CH2]C(C)c1ccccc1C(N)=O + [H], 102.0
C-C: CC(C)c1[c]cccc1 + N[C]=O, 98.0
C-C: C[CH]C + NC(=O)c1[c]cccc1, 97.0
C-N: CC(C)c1ccccc1[C]=O + [NH2], 96.5
C-H: C[C](C)c1ccccc1C(N)=O + [H], 89.1
C-C: [CH3] + C[CH]c1ccccc1C(N)=O, 76.6

CCC(=O)C=CCSC:

C-H: CCC(=O)[C]=CCSC + [H], 109.1
C-H: CCC(=O)C=[C]CSC + [H], 108.5
C-H: [CH2]CC(=O)C=CCSC + [H], 101.7
C-C: CC[C]=O + [CH]=CCSC, 96.7
C-C: [CH]=CC(=O)CC + [CH2]SC, 94.4
C-H: [CH2]SCC=CC(=O)CC + [H], 94.4
C-H: C[CH]C(=O)C=CCSC + [H], 91.0
C-C: [CH3] + [CH2]C(=O)C=CCSC, 84.9
C-C: [CH2]C + CSCC=C[C]=O, 83.5
C-H: CCC(=O)C=C[CH]SC + [H], 78.7
C-S: CCC(=O)C=CC[S] + [CH3], 75.2
C-S: [CH2]C=CC(=O)CC + C[S], 56.5